**Acidities of O=C=NCS, calculated (gas phase, 298.15 K, ±1.7 kJ/mol)**

ion formed: atom, deprotonation enthalpy (kJ/mol)
O=C=NC[S-]: S, 1425